Reaction enthalpies from bond strengths (calculated, isolated molecules, 298.15 K, bond dissociation enthalpies in kJ/mol, machine-learned potential, ±2 kJ/mol):

CCc1cccnc1C + ammonia (N) -> Cc1ncccc1CN + methane (C): ΔH 28.6 kJ/mol
  broken: C-C in CCc1cccnc1C 322.8, N-H in ammonia (N) 448.6
  formed: C-N in Cc1ncccc1CN 304.8, C-H in methane (C) 438.0